Conformers (calculated, isolated molecules, atoms numbered as in the SMILES, hydrogens last, machine-learned potential, ±0.4 kJ/mol):

**C#CN(C)c1nnc(S)s1**

conformer: shape, energy above the lowest (kJ/mol)
1: C2-N3-C5-N6 -173°; N7-C8-S9-H15 1°, 0.00
2: C2-N3-C5-N6 -179°; N7-C8-S9-H15 -149°, 3.43
3: C2-N3-C5-N6 -6°; N7-C8-S9-H15 1°, 17.02
4: C2-N3-C5-N6 -6°; N7-C8-S9-H15 140°, 20.51

**N#Cc1ccc([C@H]2N[C@H]2F)cc1**

1: C5-C6-C7-N8 167°, 0.00
2: C5-C6-C7-N8 -137°, 14.38

**OCN1CCN(O)CC1**

1: H10-O1-C2-N3 53°; O1-C2-N3-C4 69°; C5-N6-O7-H17 120°; C2 on N3 equatorial; O7 on N6 equatorial, 0.00
2: H10-O1-C2-N3 -179°; O1-C2-N3-C4 64°; C5-N6-O7-H17 -122°; C2 on N3 equatorial; O7 on N6 equatorial, 4.24
3: H10-O1-C2-N3 53°; O1-C2-N3-C4 -169°; C5-N6-O7-H17 122°; C2 on N3 equatorial; O7 on N6 axial, 4.97
4: H10-O1-C2-N3 -72°; O1-C2-N3-C4 67°; C5-N6-O7-H17 122°; C2 on N3 equatorial; O7 on N6 axial, 5.68